**Heats of reaction (calculated, gas phase, 298.15 K, from a machine-learned potential, ±0.04 eV)**

reaction,ΔH (eV),ΔG (eV),log10 K
CSC(NC(=O)c1ccccc1)C(=O)O + O[N+](=O)[O-] (nitric acid) -> CSC(NC(=O)c1cccc([N+](=O)[O-])c1)C(=O)O + O (water),-1.291,-1.223,20.7
CSC(NC(=O)c1ccccc1)C(N)=O + O[N+](=O)[O-] (nitric acid) -> CSC(NC(=O)c1cccc([N+](=O)[O-])c1)C(N)=O + O (water),-1.268,-1.197,20.2
CSC(NC(=O)c1ccccc1)C1CC1 + O (water) -> CSC(N)C1CC1 + O=C(O)c1ccccc1 (benzoic acid),0.237,0.155,-2.6
CSC(NC(=O)c1ccccc1)N(C)C + OO (hydrogen peroxide) -> CN(C)C(NC(=O)c1ccccc1)S(C)=O + O (water),-2.311,-2.222,37.6
CSC(NC(=O)c1ccccc1)OC(C)=O + ClCl (chlorine) -> CSC(Cl)(NC(=O)c1ccccc1)OC(C)=O + Cl (hydrogen chloride),-0.959,-0.902,15.2
CSC(NC(=O)c1ccccc1)SC + ClCl (chlorine) -> CSC(NC(=O)c1ccc(Cl)cc1)SC + Cl (hydrogen chloride),-1.261,-1.234,20.9
CSC(O)NC(=O)c1ccccc1 + ClCl (chlorine) -> CSC(O)(Cl)NC(=O)c1ccccc1 + Cl (hydrogen chloride),-1.360,-1.306,22.1
CSC(S)NC(=O)c1ccccc1 + ClCl (chlorine) -> CSC(S)(Cl)NC(=O)c1ccccc1 + Cl (hydrogen chloride),-1.066,-1.006,17.0
N#CC(CN)NC(=O)c1ccccc1 + O (water) -> N#CC(N)CN + O=C(O)c1ccccc1 (benzoic acid),0.154,0.086,-1.5
N#CC(NC(=O)c1ccccc1)C(N)=O + O (water) -> NC(=O)C(NC(=O)c1ccccc1)C(N)=O,-1.183,-0.629,10.6
N#CC(NC(=O)c1ccccc1)C1CC1 + [H][H] (hydrogen) -> CC(C)C(C#N)NC(=O)c1ccccc1,-1.685,-1.338,22.6
N#CC(NC(=O)c1ccccc1)[N+](=O)[O-] + O (water) -> NC(=O)C(NC(=O)c1ccccc1)[N+](=O)[O-],-1.240,-0.725,12.2